Vibrations, computed (gas phase, harmonic)

**CC(C)COC(=O)C1CC1, C8H14O2**

Vibrational wavenumbers, cm⁻¹: 41, 54, 68, 98, 205, 222, 240, 247, 301, 306, 344, 394, 428, 545, 667, 763, 791, 840, 845, 849, 913, 930, 936, 953, 966, 988, 1049, 1062, 1095, 1121, 1132, 1163, 1204, 1208, 1214, 1216, 1234, 1320, 1344, 1382, 1408, 1410, 1424, 1445, 1464, 1489, 1497, 1502, 1507, 1512, 1519, 1780, 3028, 3030, 3054, 3068, 3100, 3106, 3118, 3123, 3128, 3155, 3158, 3217, 3248, 3261
Zero-point energy: 553 kJ/mol
Entropy at 298.15 K (vibrations below 60 cm^-1 counted as 60): 435.7 J/(mol K)
Rotational constants (GHz): 3.280, 0.629, 0.602

**N#CCCC(=N)OCC(=O)O, C6H8N2O3**

Vibrational wavenumbers, cm⁻¹: 35, 50, 54, 72, 111, 142, 213, 307, 330, 363, 389, 460, 505, 515, 619, 651, 684, 714, 777, 858, 876, 889, 958, 1029, 1045, 1058, 1083, 1139, 1179, 1200, 1288, 1301, 1316, 1331, 1382, 1407, 1444, 1471, 1477, 1494, 1724, 1836, 2300, 3072, 3082, 3092, 3121, 3140, 3151, 3538, 3774
Zero-point energy: 383 kJ/mol
Entropy at 298.15 K (vibrations below 60 cm^-1 counted as 60): 447.1 J/(mol K)
Rotational constants (GHz): 2.405, 0.533, 0.483

**O=C(O)c1ccccc1OC/C=C/[C@H]1CCCCS1, C15H18O3S**

Vibrational wavenumbers, cm⁻¹: 14, 24, 26, 47, 69, 103, 118, 129, 169, 181, 219, 246, 253, 266, 307, 348, 365, 375, 385, 431, 461, 468, 536, 542, 553, 589, 602, 638, 665, 679, 702, 716, 768, 772, 806, 815, 824, 840, 861, 871, 901, 948, 964, 975, 986, 1000, 1016, 1032, 1051, 1055, 1073, 1079, 1091, 1108, 1120, 1149, 1167, 1176, 1184, 1208, 1255, 1262, 1268, 1288, 1300, 1302, 1309, 1320, 1332, 1335, 1350, 1376, 1379, 1390, 1399, 1418, 1469, 1481, 1486, 1489, 1498, 1507, 1536, 1630, 1649, 1727, 1794, 2995, 3025, 3026, 3027, 3031, 3038, 3042, 3072, 3076, 3085, 3105, 3148, 3156, 3189, 3209, 3228, 3231, 3783
Zero-point energy: 802 kJ/mol
Entropy at 298.15 K (vibrations below 60 cm^-1 counted as 60): 570.5 J/(mol K)
Rotational constants (GHz): 0.697, 0.157, 0.138

**O=C(O)c1ccccc1OC/C=C\[C@H]1CCCCS1, C15H18O3S**

Vibrational wavenumbers, cm⁻¹: 10, 37, 40, 57, 71, 81, 123, 148, 173, 193, 211, 232, 280, 305, 320, 348, 378, 388, 393, 422, 444, 464, 510, 526, 562, 578, 602, 636, 668, 696, 715, 720, 751, 763, 782, 803, 828, 845, 855, 866, 890, 915, 950, 967, 979, 996, 1000, 1036, 1045, 1058, 1075, 1079, 1088, 1106, 1129, 1146, 1164, 1183, 1195, 1215, 1240, 1263, 1269, 1287, 1295, 1297, 1326, 1330, 1336, 1345, 1377, 1382, 1388, 1396, 1413, 1438, 1470, 1478, 1486, 1487, 1498, 1513, 1532, 1632, 1650, 1709, 1790, 3016, 3023, 3026, 3033, 3045, 3061, 3071, 3080, 3088, 3106, 3106, 3134, 3156, 3189, 3207, 3221, 3225, 3776
Zero-point energy: 803 kJ/mol
Entropy at 298.15 K (vibrations below 60 cm^-1 counted as 60): 565.7 J/(mol K)
Rotational constants (GHz): 0.478, 0.296, 0.246

**O=C(O)CCC[C@H](Br)c1ccccc1, C11H13BrO2**

Vibrational wavenumbers, cm⁻¹: 26, 31, 40, 45, 74, 122, 130, 210, 239, 256, 265, 308, 409, 424, 514, 522, 538, 570, 619, 628, 663, 691, 709, 762, 788, 805, 856, 869, 892, 932, 988, 1006, 1016, 1029, 1040, 1052, 1081, 1093, 1116, 1152, 1173, 1190, 1200, 1209, 1234, 1250, 1304, 1323, 1330, 1340, 1352, 1392, 1407, 1429, 1468, 1486, 1490, 1500, 1533, 1634, 1652, 1817, 3043, 3052, 3055, 3090, 3098, 3104, 3116, 3174, 3179, 3190, 3198, 3210, 3769
Zero-point energy: 577 kJ/mol
Entropy at 298.15 K (vibrations below 60 cm^-1 counted as 60): 505.2 J/(mol K)
Rotational constants (GHz): 0.615, 0.288, 0.218